# Computed bond strengths of COC(=O)C(O)C(C)O (gas phase, 298.15 K, ±0.02 eV)

bond	radicals formed	bond dissociation enthalpy (eV)
C-O	methyl radical, [CH3] + CC(O)C(O)C([O])=O	3.955
C-O	methoxy radical, C[O] + CC(O)C(O)[C]=O	4.459
C-C	CO[C]=O + CC(O)[CH]O	3.988
C-O	COC(=O)[CH]C(C)O + hydroxyl radical, [OH]	3.979
C-C	COC(=O)[CH]O + C[CH]O	3.230
C-C	COC(=O)C(O)[CH]O + methyl radical, [CH3]	3.807
C-O	C[CH]C(O)C(=O)OC + hydroxyl radical, [OH]	4.250
C-H	[CH2]OC(=O)C(O)C(C)O + hydrogen atom, [H]	4.350
C-H	COC(=O)[C](O)C(C)O + hydrogen atom, [H]	3.754
O-H	COC(=O)C([O])C(C)O + hydrogen atom, [H]	4.787
C-H	COC(=O)C(O)[C](C)O + hydrogen atom, [H]	4.079
C-H	[CH2]C(O)C(O)C(=O)OC + hydrogen atom, [H]	4.468
O-H	COC(=O)C(O)C(C)[O] + hydrogen atom, [H]	4.706